## Bonds broken and formed (calculated, gas phase, 298.15 K, bond dissociation enthalpies in kJ/mol, machine-learned potential, ±2 kJ/mol)

CC(=O)Oc1cocc1C(N)=O + hydrogen bromide (Br) -> bromomethane (CBr) + NC(=O)c1cocc1OC=O: ΔH 53.8 kJ/mol
  broken: C-C in CC(=O)Oc1cocc1C(N)=O 402.2, Br-H in hydrogen bromide (Br) 364.7
  formed: C-Br in bromomethane (CBr) 293.5, C-H in NC(=O)c1cocc1OC=O 419.6

CC(=O)Oc1cocc1C=O + chloromethane (CCl) -> methane (C) + CC(=O)Oc1c(C=O)coc1Cl: ΔH -6.3 kJ/mol
  broken: H-C in CC(=O)Oc1cocc1C=O 508.5, C-Cl in chloromethane (CCl) 349.7
  formed: H-C in methane (C) 438.0, C-Cl in CC(=O)Oc1c(C=O)coc1Cl 426.5

CC(=O)c1ccoc1 + hydrogen sulfide (S) -> CC(=O)c1cocc1S + hydrogen ([H][H]): ΔH 52.2 kJ/mol
  broken: C-H in CC(=O)c1ccoc1 505.2, S-H in hydrogen sulfide (S) 380.5
  formed: C-S in CC(=O)c1cocc1S 398.1, H-H in hydrogen ([H][H]) 435.4

CC(=O)c1cocc1-c1ccccc1 + hydrogen ([H][H]) -> acetaldehyde (CC=O) + c1ccc(-c2ccoc2)cc1: ΔH -6.9 kJ/mol
  broken: C-C in CC(=O)c1cocc1-c1ccccc1 431.5, H-H in hydrogen ([H][H]) 435.4
  formed: C-H in acetaldehyde (CC=O) 372.9, C-H in c1ccc(-c2ccoc2)cc1 500.9